Computed conformers (gas phase, atoms numbered as in the SMILES, hydrogens last, from a machine-learned potential, ±0.1 kcal/mol):

**CN(C)[C@@H]1C[C@@H](P(C)C)C1**

conformer	shape	ΔE (kcal/mol)
1	C1-N2-C4-C5 -68°; C5-C6-P7-C8 -81°	0.00
2	C1-N2-C4-C5 -68°; C5-C6-P7-C8 40°	0.91
3	C1-N2-C4-C5 -71°; C5-C6-P7-C8 -179°	1.72
4	C1-N2-C4-C5 48°; C5-C6-P7-C8 -82°	1.99
5	C1-N2-C4-C5 -71°; C5-C6-P7-C8 44°	2.33

**CN(C(=O)N[C@]12OCC[C@]1(NN)[C@@H](N(C)C)C[C@H]2P(C)C)C1CC1**

conformer	shape	ΔE (kcal/mol)
1	C1-N2-C3-O4 -16°; N2-C3-N5-C6 162°; C3-N5-C6-O7 -61°; C9-C10-N11-N12 45°; C10-N11-N12-H34 -157°	0.00
2	C1-N2-C3-O4 -159°; N2-C3-N5-C6 163°; C3-N5-C6-O7 -62°; C9-C10-N11-N12 -71°; C10-N11-N12-H34 -83°	3.74
3	C1-N2-C3-O4 17°; N2-C3-N5-C6 177°; C3-N5-C6-O7 -69°; C9-C10-N11-N12 -40°; C10-N11-N12-H34 -147°	6.94
4	C1-N2-C3-O4 166°; N2-C3-N5-C6 168°; C3-N5-C6-O7 -64°; C9-C10-N11-N12 38°; C10-N11-N12-H34 -157°	8.12
5	C1-N2-C3-O4 -158°; N2-C3-N5-C6 168°; C3-N5-C6-O7 -65°; C9-C10-N11-N12 -65°; C10-N11-N12-H34 45°; hydrogen bond N12-H···N14 2.25 Å	8.65